**Conformers (calculated, gas phase, atoms numbered as in the SMILES, hydrogens last, from a machine-learned potential, ±0.004 eV)**

CO/C(CF)=N\Cc1ccc(C#N)cc1:

conformer  shape                                                                   ΔE (eV)
1          C1-O2-C3-C4 -8°; O2-C3-C4-F5 -61°; C3-N6-C7-C8 -173°; N6-C7-C8-C9 165°  0.000
2          C1-O2-C3-C4 1°; O2-C3-C4-F5 59°; C3-N6-C7-C8 177°; N6-C7-C8-C9 -171°    0.001
3          C1-O2-C3-C4 -4°; O2-C3-C4-F5 59°; C3-N6-C7-C8 81°; N6-C7-C8-C9 65°      0.024
4          C1-O2-C3-C4 -2°; O2-C3-C4-F5 -61°; C3-N6-C7-C8 77°; N6-C7-C8-C9 44°     0.036
5          C1-O2-C3-C4 -18°; O2-C3-C4-F5 -59°; C3-N6-C7-C8 96°; N6-C7-C8-C9 156°   0.037

NC(=O)C[C@@H](Cl)Cc1ccccc1:

conformer  shape                                                                                      ΔE (eV)
1          H14-N1-C2-O3 162°; N1-C2-C4-C5 102°; C2-C4-C5-Cl6 -63°; C4-C5-C7-C8 67°; C5-C7-C8-C9 83°   0.000
2          H14-N1-C2-O3 1°; N1-C2-C4-C5 162°; C2-C4-C5-Cl6 174°; C4-C5-C7-C8 -46°; C5-C7-C8-C9 96°    0.014
3          H14-N1-C2-O3 -164°; N1-C2-C4-C5 -129°; C2-C4-C5-Cl6 67°; C4-C5-C7-C8 63°; C5-C7-C8-C9 70°  0.029
4          H14-N1-C2-O3 -5°; N1-C2-C4-C5 159°; C2-C4-C5-Cl6 169°; C4-C5-C7-C8 170°; C5-C7-C8-C9 103°  0.037
5          H14-N1-C2-O3 12°; N1-C2-C4-C5 134°; C2-C4-C5-Cl6 151°; C4-C5-C7-C8 51°; C5-C7-C8-C9 65°    0.045

c1ccc2c(c1)CC(CC[C@@H]1CCCCc3ccccc31)C2:

conformer  shape                                                         ΔE (eV)
1          C7-C8-C9-C10 -176°; C8-C9-C10-C11 179°; C9-C10-C11-C12 -169°  0.000
2          C7-C8-C9-C10 176°; C8-C9-C10-C11 -176°; C9-C10-C11-C12 -57°   0.001
3          C7-C8-C9-C10 -177°; C8-C9-C10-C11 -179°; C9-C10-C11-C12 -71°  0.010
4          C7-C8-C9-C10 -67°; C8-C9-C10-C11 169°; C9-C10-C11-C12 -170°   0.055
5          C7-C8-C9-C10 -60°; C8-C9-C10-C11 -172°; C9-C10-C11-C12 -58°   0.068

OC/C=C/[C@@H](O)CCO:

conformer  shape                                                                                                                       ΔE (eV)
1          H10-O1-C2-C3 -61°; O1-C2-C3-C4 -6°; C3-C4-C5-O6 -6°; C4-C5-O6-H16 165°; C4-C5-C7-C8 167°; hydrogen bond O6-H···O9 1.95 Å    0.000
2          H10-O1-C2-C3 -60°; O1-C2-C3-C4 122°; C3-C4-C5-O6 121°; C4-C5-O6-H16 -53°; C4-C5-C7-C8 -64°; hydrogen bond O9-H···O6 1.99 Å  0.027
3          H10-O1-C2-C3 56°; O1-C2-C3-C4 -121°; C3-C4-C5-O6 118°; C4-C5-O6-H16 -50°; C4-C5-C7-C8 -168°                                 0.038
4          H10-O1-C2-C3 -55°; O1-C2-C3-C4 121°; C3-C4-C5-O6 115°; C4-C5-O6-H16 54°; C4-C5-C7-C8 177°; hydrogen bond O9-H···O6 2.03 Å   0.052
5          H10-O1-C2-C3 168°; O1-C2-C3-C4 121°; C3-C4-C5-O6 -7°; C4-C5-O6-H16 164°; C4-C5-C7-C8 168°; hydrogen bond O6-H···O9 1.95 Å   0.058